A relaxed molecule, calculated positions (Å). Atoms in the order of the SMILES, hydrogens last

C1: at (-1.951, 1.214, 1.063)
C2: at (-1.937, -0.022, 0.568)
C3: at (-0.717, -0.714, 0.046)
O4: at (0.478, 0.018, 0.312)
C5: at (0.922, -0.061, 1.591)
C6: at (1.979, 0.644, 2.004)
S7: at (2.634, 0.370, 3.613)
P8: at (-0.896, -1.028, -1.781)
C9: at (0.760, -1.747, -2.103)
C10: at (-0.626, 0.676, -2.402)
H11: at (-1.047, 1.801, 1.139)
H12: at (-2.873, 1.660, 1.407)
H13: at (-2.855, -0.594, 0.495)
H14: at (-0.636, -1.707, 0.507)
H15: at (0.385, -0.732, 2.252)
H16: at (2.496, 1.310, 1.328)
H17: at (2.365, 1.576, 4.129)
H18: at (1.557, -1.120, -1.707)
H19: at (0.822, -2.739, -1.655)
H20: at (0.889, -1.859, -3.179)
H21: at (0.283, 1.115, -1.995)
H22: at (-0.555, 0.637, -3.488)
H23: at (-1.477, 1.300, -2.138)

Bonds of each atom but hydrogen, with their lengths:
C1: C2 1.332, H11 1.081, H12 1.080
C2: C1 1.332, C3 1.497, H13 1.084
C3: C2 1.497, O4 1.426, P8 1.862, H14 1.098
O4: C3 1.426, C5 1.356
C5: O4 1.356, C6 1.336, H15 1.084
C6: C5 1.336, S7 1.759, H16 1.081
S7: C6 1.759, H17 1.339
P8: C3 1.862, C9 1.834, C10 1.834
C9: P8 1.834, H18 1.089, H19 1.090, H20 1.089
C10: P8 1.834, H21 1.088, H22 1.089, H23 1.088

Double bonds: C1=C2, C5=C6

C3 [C@H]: H14, O4, P8 anticlockwise seen from C2
C5=C6 E: O4 and S7 on opposite sides

SMILES: C=C[C@H](O/C=C/S)P(C)C